Computed proton affinities (isolated molecules, 298.15 K, from a machine-learned potential, ±2 kJ/mol):

CP(C)PCC(F)(F)F:

ion formed: atom; proton affinity (kJ/mol)
- C[PH+](C)PCC(F)(F)F: P; 924.7
- CP(C)[PH2+]CC(F)(F)F: P; 872.7

NCC=CCC1CC1:

- [NH3+]CC=CCC1CC1: N; 928.1